## Deprotonation enthalpies, computed (gas phase, 298.15 K, machine-learned potential, ±3 kJ/mol)

### NCc1ncc(NC(=O)N(C(=O)CCl)c2ccccc2)[nH]1

ion formed: atom, deprotonation enthalpy (kJ/mol)
NCc1ncc(NC(=O)N(C(=O)CCl)c2ccccc2)[n-]1: N, 1409.9
NCc1ncc(NC(=O)N(C(=O)[CH-]Cl)c2ccccc2)[nH]1: C, 1413.1

### OCC(CO)c1ccco1

[O-]CC(CO)c1ccco1: O, 1490.0